Calculated geometry (gas phase, Å, at the energy minimum):

**N#CCc1ccc([N+](=O)[O-])[nH]1, C6H5N3O2**

Rotational constants (GHz): 2.194, 0.734, 0.555

16
N#CCc1ccc([N+](=O)[O-])[nH]1
H -1.10 -2.08 -1.68
C -0.85 -1.92 -0.63
N 1.47 1.96 1.23
O 1.43 3.18 1.25
C -1.20 0.66 -0.85
O 2.29 1.26 1.82
H -1.71 -2.24 -0.04
H -0.78 2.82 -0.44
C -0.55 1.78 -0.30
C -0.54 -0.47 -0.39
C 0.48 1.29 0.47
C 0.28 -2.77 -0.28
N 1.20 -3.40 0.04
N 0.48 -0.07 0.41
H -2.05 0.66 -1.50
H 1.16 -0.66 0.87

**CS(=O)(=O)CC(=O)O/N=C/OC(F)(F)F, C5H6F3NO5S**

Rotational constants (GHz): 1.623, 0.193, 0.190

21
CS(=O)(=O)CC(=O)O/N=C/OC(F)(F)F
C -0.86 -0.18 -0.33
S -0.10 0.55 -2.84
C 1.01 -0.37 4.22
O 1.10 1.00 -2.21
C -1.37 0.49 -1.57
N -0.10 0.18 1.81
C 0.61 1.06 2.39
O 1.18 0.84 3.60
O -0.70 -1.36 -0.20
C 0.11 -1.14 -3.30
H 0.84 2.04 2.00
F -0.26 -0.61 4.50
H 0.38 -1.72 -2.43
H -1.63 1.54 -1.40
O -0.57 0.76 0.60
O -0.67 1.26 -3.94
H -0.82 -1.50 -3.75
F 1.68 -0.29 5.36
H 0.91 -1.13 -4.04
F 1.49 -1.37 3.51
H -2.22 -0.05 -1.97

**C=C[C@@H](S)OC/C=C/Cc1ccccc1, C13H16OS**

Rotational constants (GHz): 0.814, 0.270, 0.242

31
C=C[C@@H](S)OC/C=C/Cc1ccccc1
C 1.25 -4.23 -1.18
H -1.18 0.68 2.59
O -0.99 -2.73 -0.86
H 2.14 -4.84 -1.29
C 1.28 -2.94 -1.48
C -1.37 1.26 1.68
S -0.24 -1.26 -3.02
H 3.18 1.67 0.74
H -1.47 -1.48 1.60
C -2.09 -1.90 -0.48
C 1.10 1.44 1.19
C -0.23 3.43 1.06
C 2.13 3.53 0.58
H -2.01 0.79 -0.38
C 0.10 -2.03 -1.39
H -2.43 -1.31 -1.34
H -2.87 -2.61 -0.21
H -2.19 1.94 1.89
H 3.00 4.09 0.29
H -1.19 3.93 1.15
H 2.19 -2.47 -1.84
C -0.14 2.07 1.32
C -1.75 -1.00 0.67
H -0.29 -2.42 -3.68
C 0.90 4.16 0.70
H 0.81 5.22 0.50
H 1.18 0.38 1.39
C -1.75 0.33 0.57
H 0.35 -4.71 -0.83
H 0.34 -1.16 -0.76
C 2.23 2.16 0.83

**C=C[C@@H](S)OC/C=C\Cc1ccccc1, C13H16OS**

Rotational constants (GHz): 0.757, 0.328, 0.279

31
C=C[C@@H](S)OC/C=C\Cc1ccccc1
C 1.82 -2.10 2.87
C 2.57 -0.09 1.78
H -3.57 1.02 -1.27
C 0.24 1.10 -3.35
H 1.03 1.21 1.05
C 1.25 0.28 1.55
H -2.67 -1.32 -1.29
H -0.12 1.82 -4.08
H 3.88 -1.57 2.62
C 2.86 -1.28 2.44
H 1.64 0.21 -4.63
H -1.29 0.90 1.45
C 0.50 -1.73 2.64
H -0.29 3.54 -2.06
H -2.25 1.56 -0.23
C 0.20 -0.53 1.97
H -1.72 -2.07 0.73
O -1.80 1.12 -2.20
S 0.11 2.69 -1.11
C -0.41 1.17 -2.01
C -2.53 0.85 -1.00
C -1.23 -0.16 1.69
C 1.19 0.22 -3.66
H 3.37 0.55 1.45
H -0.06 0.36 -1.37
H -0.31 -2.36 2.98
H -1.83 -0.32 2.59
H 1.54 -0.50 -2.93
H 2.03 -3.02 3.39
C -2.34 -0.57 -0.57
C -1.80 -1.00 0.57

**CC(=O)c1ccc2cc(-c3ccccc3)oc2c1, C16H12O2**

Rotational constants (GHz): 1.523, 0.177, 0.158

30
CC(=O)c1ccc2cc(-c3ccccc3)oc2c1
H 2.37 -3.07 -0.82
C -3.24 0.07 0.53
H 6.34 -1.53 -1.23
C 0.09 -1.58 -0.25
C 3.05 -2.23 -0.81
H -5.25 1.60 1.98
O -3.15 3.66 1.03
C -1.37 1.62 0.45
H -4.30 -0.10 0.68
C 2.57 -0.95 -0.55
H 4.76 -3.44 -1.25
C 4.81 -0.08 -0.78
C 3.46 0.13 -0.54
H 3.09 1.12 -0.34
C -2.73 1.37 0.63
C 1.15 -0.73 -0.30
C 4.40 -2.44 -1.05
C -1.06 -0.78 0.05
H -0.99 2.63 0.53
C -5.09 2.30 1.16
H 5.49 0.75 -0.78
H -5.53 1.85 0.27
H -5.57 3.24 1.37
C -2.43 -1.01 0.24
O 0.77 0.56 -0.05
C -0.58 0.53 0.16
C 5.29 -1.37 -1.04
H 0.12 -2.65 -0.41
C -3.61 2.54 0.95
H -2.84 -2.01 0.17

**CC(C)(C)[C@@]12CCS[C@@H]1SC[C@@H](CC[C@@H]1CCCOC1)C2, C18H32OS2**

Rotational constants (GHz): 0.460, 0.128, 0.123

53
CC(C)(C)[C@@]12CCS[C@@H]1SC[C@@H](CC[C@@H]1CCCOC1)C2
C -0.12 -3.99 -2.58
H -0.20 0.94 -0.14
H -2.37 -3.02 -1.36
H 0.02 -5.21 -0.17
H -0.82 -1.98 -4.15
O 0.49 5.41 1.56
H -0.21 3.02 0.58
H -1.55 -4.44 -0.30
S -2.63 -1.14 -2.80
C 0.11 -3.33 -1.21
H 1.93 2.64 2.71
C -0.50 -1.88 -1.17
H 1.89 1.84 1.15
H -0.31 -1.85 0.97
H 1.86 -3.04 0.06
C -0.08 -1.19 0.14
H 0.64 0.24 2.15
C -0.40 0.48 1.94
C -2.06 -1.98 -1.28
H 0.99 -1.28 -2.67
H 2.34 6.11 1.22
H 0.01 0.03 -2.04
C 0.11 2.99 1.62
H 2.16 5.25 2.76
H 2.04 -4.30 -1.15
H -1.74 2.14 2.28
H 2.15 -2.61 -1.62
H 0.20 -5.03 -2.53
H 0.46 -3.51 -3.36
C -0.68 1.92 2.38
H 3.44 3.84 1.18
H 0.05 4.36 3.29
H -1.00 -0.20 2.55
H -1.26 4.59 2.12
C -0.20 4.36 2.22
H -0.38 -3.84 0.86
H 1.00 -1.06 0.12
S -2.97 -1.37 0.15
C -0.98 -1.10 -3.54
H -2.73 0.84 0.92
C -0.02 -1.01 -2.36
C 1.63 -3.30 -0.97
C 2.36 3.95 1.05
H -2.39 0.70 -0.81
C 1.62 2.76 1.67
C -0.69 0.18 0.47
H -0.44 2.00 3.44
C 1.89 5.24 1.69
C -2.20 0.26 0.17
H -1.17 -3.98 -2.87
C -0.49 -4.24 -0.14
H 2.15 4.00 -0.02
H -0.92 -0.22 -4.18